Calculated geometry and vibrations of CC(=O)c1ccc(CO)c(C(C)(C)C)c1, C13H18O2 (isolated molecules, Å, at the energy minimum):

Frequencies (harmonic, cm-1): 43, 49, 67, 112, 140, 151, 171, 190, 201, 216, 259, 280, 291, 304, 329, 346, 362, 379, 391, 412, 453, 518, 538, 546, 556, 603, 653, 691, 724, 786, 824, 852, 898, 943, 948, 950, 962, 976, 981, 987, 1046, 1047, 1048, 1052, 1110, 1120, 1172, 1200, 1227, 1238, 1244, 1274, 1305, 1316, 1331, 1364, 1391, 1401, 1404, 1423, 1432, 1443, 1478, 1488, 1489, 1495, 1500, 1510, 1517, 1528, 1534, 1545, 1612, 1652, 1744, 3033, 3034, 3039, 3048, 3083, 3100, 3105, 3113, 3119, 3119, 3125, 3140, 3148, 3167, 3177, 3205, 3237, 3831
Zero-point energy: 745.2 kJ/mol
Entropy at 298.15 K (vibrations below 60 cm^-1 counted as 60): 520.3 J/(mol K)
Rotational constants (GHz): 0.883, 0.416, 0.311

33
CC(=O)c1ccc(CO)c(C(C)(C)C)c1
C -1.1954 -0.3284 -2.5457
H -0.7604 -3.0115 -2.2019
C -0.0545 -0.2149 -0.2813
O 1.6939 1.5044 -2.7030
C -0.1607 -2.3995 -1.5264
H 0.4768 2.7729 3.9730
H 0.7607 1.7288 -2.6991
H -1.4694 -0.3899 1.3398
C -0.8871 -1.0774 -1.2405
H 1.9703 1.9133 2.3075
H -0.0219 -2.9549 -0.5986
C 0.1743 0.7686 1.9529
H -2.8009 -2.0381 -1.3609
O -1.5010 0.4402 3.5817
H 2.8383 1.5447 0.0361
C -0.5260 0.0157 1.0123
H -1.6915 0.6194 -2.3302
H 0.8179 -2.2605 -1.9785
H -2.1367 -2.0527 0.2675
C 1.8900 1.1111 0.3259
C 1.8539 0.2886 -1.9780
C 1.1941 0.3562 -0.6208
H -0.3156 -0.1291 -3.1514
C 0.3267 1.7544 4.3309
C 1.4003 1.3246 1.6033
H -2.8356 -0.5670 -0.3902
H -0.2427 1.7707 5.2541
C -2.2433 -1.4492 -0.6328
H -1.8744 -0.9267 -3.1544
H 1.3101 1.3214 4.5127
H 1.5096 -0.5549 -2.5687
C -0.4284 0.9422 3.3096
H 2.9284 0.1777 -1.8449